## Calculated enthalpies of isomers (gas phase, 298.15 K)

### C9H7F4N (±0.01 eV)

| isomer | enthalpy above the lowest of these (eV) |
| --- | --- |
| FC/N=C\c1ccc(C(F)(F)F)cc1 | 0.352 |
| FC/N=C/c1ccc(C(F)(F)F)cc1 | 0.000 |

### C8H14O6S (±0.03 eV)

| isomer | enthalpy above the lowest of these (eV) |
| --- | --- |
| COC(=O)CC(=O)O[C@@H](C)CS(C)(=O)=O | 0.151 |
| CC(=O)OC[C@@H](C)OC(=O)CS(C)(=O)=O | 0.000 |

### C12H22O (±0.01 eV)

| isomer | enthalpy above the lowest of these (eV) |
| --- | --- |
| CC(=O)[C@@H]1CCCC[C@@H]1C(C)(C)C | 0.030 |
| CC(=O)[C@@H]1CCCC[C@H]1C(C)(C)C | 0.000 |

### C16H20N2S2 (±0.013 eV)

| isomer | enthalpy above the lowest of these (eV) |
| --- | --- |
| C#Cc1cccc2c1S[C@@H]1C[C@@H](N)[C@H](SC)CN[C@@H]1C2 | 0.090 |
| C#Cc1cccc2c1S[C@@H]1C[C@H](N)[C@@H](SC)CN[C@@H]1C2 | 0.072 |
| C#Cc1cccc2c1S[C@@H]1C[C@@H](N)[C@@H](SC)CN[C@H]1C2 | 0.031 |
| C#Cc1cccc2c1S[C@@H]1C[C@@H](N)[C@H](SC)CN[C@H]1C2 | 0.000 |

### C7H11F2NO (±0.009 eV)

| isomer | enthalpy above the lowest of these (eV) |
| --- | --- |
| C=CO[C@@H](/C=C\CN)C(F)F | 0.090 |
| C=CO[C@@H](/C=C/CN)C(F)F | 0.000 |

### C12H12F2O (±0.011 eV)

| isomer | enthalpy above the lowest of these (eV) |
| --- | --- |
| C=C[C@@H](OC/C=C\F)c1ccc(F)cc1 | 0.005 |
| C=C[C@@H](OC/C=C/F)c1ccc(F)cc1 | 0.000 |

### C12H15F2N3O2 (±0.013 eV)

| isomer | enthalpy above the lowest of these (eV) |
| --- | --- |
| Cc1cocc1OC[C@@H](C(F)F)[C@@H](C)n1ccnn1 | 0.038 |
| Cc1cocc1OC[C@@H](C(F)F)[C@H](C)n1ccnn1 | 0.000 |

### C11H11ClO3 (±0.011 eV)

| isomer | enthalpy above the lowest of these (eV) |
| --- | --- |
| O=C(/C=C(/O)Oc1ccccc1)CCCl | 0.605 |
| O=C(/C=C(\O)Oc1ccccc1)CCCl | 0.000 |